# Bond lengths and angles, computed (isolated molecules, atoms numbered as in the SMILES, hydrogens last)

## C[C@@H](CP(C)C)OC(=O)CC(=O)O

bond     length (Å)
C1-C2    1.511
C2-C3    1.519
C3-P4    1.851
P4-C5    1.835
P4-C6    1.834
C2-O7    1.454
O7-C8    1.326
C8=O9    1.215
C8-C10   1.502
C10-C11  1.523
C11=O12  1.199
C11-O13  1.333

angle        value (degrees)
C1-C2-C3     112.9
C1-C2-O7     106.3
C3-C2-O7     108.0
C2-C3-P4     114.8
C3-P4-C5     97.7
C3-P4-C6     99.7
C5-P4-C6     99.6
C2-O7-C8     117.7
O7-C8-O9     124.4
O7-C8-C10    111.3
O9-C8-C10    124.3
C8-C10-C11   117.2
C10-C11-O12  120.7
C10-C11-O13  117.1

## Cc1nc2c(N(C)c3cccnn3)nncc2c2ccccc12

bond     length (Å)
C1-C2    1.499
C2:N3    1.302
N3:C4    1.371
C4:C5    1.430
C5-N6    1.391
N6-C7    1.462
N6-C8    1.406
C8:C9    1.400
C9:C10   1.371
C10:C11  1.397
C11:N12  1.326
N12:N13  1.333
C5:N14   1.316
N14:N15  1.353
N15:C16  1.310
C16:C17  1.416
C17:C18  1.439
C18:C19  1.408
C19:C20  1.377
C20:C21  1.404
C21:C22  1.376
C22:C23  1.410
C23:C2   1.446
C17:C4   1.387
C23:C18  1.409
N13:C8   1.329

angle      value (degrees)
C1-C2-N3   116.8
C1-C2-C23  120.2
N3-C2-C23  123.0
C2-N3-C4   118.4
N3-C4-C5   119.6
N3-C4-C17  124.0
C5-C4-C17  116.4
C4-C5-N6   120.2
C4-C5-N14  122.9
N6-C5-N14  116.7
C5-N6-C7   116.6
C5-N6-C8   118.1
C7-N6-C8   115.7
N6-C8-C9   120.0

## COC(=O)CC(=O)/C=C/CCl

bond      length (Å)
C1-O2     1.434
O2-C3     1.337
C3=O4     1.204
C3-C5     1.510
C5-C6     1.521
C6=O7     1.213
C6-C8     1.479
C8=C9     1.337
C9-C10    1.487
C10-Cl11  1.793

angle        value (degrees)
C1-O2-C3     114.6
O2-C3-O4     124.1
O2-C3-C5     110.7
O4-C3-C5     125.2
C3-C5-C6     112.9
C5-C6-O7     120.8
C5-C6-C8     119.0
O7-C6-C8     120.2
C6-C8-C9     124.5
C8-C9-C10    122.6
C9-C10-Cl11  109.5